**Enthalpies of homolysis of O=C(O)c1cccc(C(=O)CC2CC2)c1, computed (gas phase, 298.15 K, ±0.6 kcal/mol)**

bond: radicals formed | enthalpy of homolysis (kcal/mol)
- C-C: O=[C]c1cccc(C(=O)O)c1 + [CH2]C1CC1 | 81.9
- C-H: O=C(O)c1cccc(C(=O)[CH]C2CC2)c1 + [H] | 88.3
- C-C: [CH2]C(=O)c1cccc(C(=O)O)c1 + [CH]1CC1 | 92.9
- C-C: O=C(O)c1c[c]ccc1 + O=[C]CC1CC1 | 98.0
- C-H: O=C(O)c1cccc(C(=O)C[C]2CC2)c1 + [H] | 106.5
- C-C: O=[C]O + O=C(CC1CC1)c1c[c]ccc1 | 106.8
- C-H: O=C(O)c1cccc(C(=O)CC2[CH]C2)c1 + [H] | 109.1
- C-O: O=[C]c1cccc(C(=O)CC2CC2)c1 + [OH] | 109.9
- O-H: [O]C(=O)c1cccc(C(=O)CC2CC2)c1 + [H] | 109.9
- C-H: O=C(CC1CC1)c1[c]ccc(C(=O)O)c1 + [H] | 112.4
- C-H: O=C(O)c1[c]c(C(=O)CC2CC2)ccc1 + [H] | 112.9
- C-H: O=C(O)c1c[c]cc(C(=O)CC2CC2)c1 + [H] | 113.0
- C-H: O=C(O)c1[c]ccc(C(=O)CC2CC2)c1 + [H] | 114.0